# Geometry (calculated, isolated molecules, Å, at the energy minimum)

9
C3H4OS
H 0.8910 -0.8631 -1.8633
O -1.8307 -1.6011 1.3531
H 0.9758 -0.2271 1.4443
C -0.9205 -0.9210 1.1076
S 1.3162 0.3828 -1.6301
C 0.0714 0.7780 -0.3597
H -0.9161 0.7978 -0.8134
C 0.0995 -0.1425 0.8209
H 0.3133 1.7963 -0.0595

Structure: O=C=CCS

11
C3H6OSi
H 1.4477 0.5902 -1.6425
O 1.4139 -0.0173 3.0064
C -0.3612 -0.6419 0.0222
H -0.2633 -0.6995 -2.7455
H -1.3722 -1.0540 -0.0017
Si 0.0254 0.2007 -1.6103
C -0.2190 0.3262 1.1744
H -0.8077 1.4137 -1.7366
H -0.8209 1.2213 1.2302
C 0.6427 0.1486 2.1498
H 0.3147 -1.4879 0.1536

Structure: O=C=CC[SiH3]

22
C8H13N
N 1.4409 2.1713 -0.6265
H 2.4330 2.2787 -0.8326
C -1.0039 0.1863 -1.5835
C 2.3695 0.4780 0.7780
C 3.2966 -0.1300 1.2560
H 0.9801 -1.4170 -0.6002
H -0.5215 -2.3395 -0.6071
H -2.0539 -0.8421 1.5389
H -2.7748 0.3927 0.4998
H -0.0862 0.5728 1.7237
H -2.7026 -1.2858 -0.0426
C -2.1645 -0.5113 0.5052
H -0.0541 0.3932 -2.0744
H 0.2125 -1.8568 0.9262
H 4.1163 -0.6642 1.6693
C 0.0196 -1.5395 -0.0997
C -0.8029 -0.2537 -0.1362
C 1.2669 1.2258 0.2200
H -1.6066 1.0936 -1.6340
C -0.1219 0.8706 0.6735
H -1.5161 -0.5972 -2.1437
H -0.7266 1.7741 0.5899

Structure: C#CC(=N)CC(C)(C)C

14
C5H7NS
C -1.4573 -2.4389 1.0862
H 1.6339 -1.9262 -0.0723
S -1.0242 1.5000 -0.2345
C 0.1195 0.7825 0.9691
H 0.9176 2.1913 -1.4806
H -2.2117 -3.1631 1.2704
N 1.5763 -0.9285 0.1261
H -0.3839 0.8486 1.9321
H -0.5229 1.9492 -2.4891
H 0.4100 0.5473 -1.9287
H 1.0444 1.3551 0.9932
C -0.6004 -1.6184 0.8661
C 0.0638 1.5443 -1.6681
C 0.4349 -0.6433 0.6299

Structure: C#CC(=N)CSC